**Bond dissociation enthalpies of C#CC1CCCC(CO)C1, calculated (isolated molecules, 298.15 K, machine-learned potential, ±0.02 eV)**

{"bond": "C-C", "radicals_formed": "C#CC1C[CH]CCC1 + [CH2]O", "bond_dissociation_enthalpy_ev": 3.721}
{"bond": "C-H", "radicals_formed": "C#C[C]1CCCC(CO)C1 + hydrogen atom ([H])", "bond_dissociation_enthalpy_ev": 3.783}
{"bond": "C-O", "radicals_formed": "C#CC1CCCC([CH2])C1 + hydroxyl radical ([OH])", "bond_dissociation_enthalpy_ev": 4.090}
{"bond": "C-H", "radicals_formed": "C#CC1CCCC([CH]O)C1 + hydrogen atom ([H])", "bond_dissociation_enthalpy_ev": 4.127}
{"bond": "C-H", "radicals_formed": "C#CC1CCC[C](CO)C1 + hydrogen atom ([H])", "bond_dissociation_enthalpy_ev": 4.177}
{"bond": "C-H", "radicals_formed": "C#CC1CC[CH]C(CO)C1 + hydrogen atom ([H])", "bond_dissociation_enthalpy_ev": 4.289}
{"bond": "C-H", "radicals_formed": "C#CC1C[CH]CC(CO)C1 + hydrogen atom ([H])", "bond_dissociation_enthalpy_ev": 4.299}
{"bond": "C-H", "radicals_formed": "C#CC1[CH]C(CO)CCC1 + hydrogen atom ([H])", "bond_dissociation_enthalpy_ev": 4.336}
{"bond": "C-H", "radicals_formed": "C#CC1[CH]CCC(CO)C1 + hydrogen atom ([H])", "bond_dissociation_enthalpy_ev": 4.355}
{"bond": "O-H", "radicals_formed": "C#CC1CCCC(C[O])C1 + hydrogen atom ([H])", "bond_dissociation_enthalpy_ev": 4.532}
{"bond": "C-C", "radicals_formed": "[C]#C + OCC1C[CH]CCC1", "bond_dissociation_enthalpy_ev": 5.398}
{"bond": "C-H", "radicals_formed": "[C]#CC1CCCC(CO)C1 + hydrogen atom ([H])", "bond_dissociation_enthalpy_ev": 5.766}